## Geometry, calculated (gas phase, Å, at the energy minimum)

16
C6H7NO2
H -1.6495 -1.8966 -2.4487
N 1.1244 1.7048 1.8624
C 0.2762 1.2897 0.9006
H 1.6061 -1.9762 0.4693
C -0.2441 -0.6850 -0.5655
H -2.8094 -0.5023 -2.8028
H 0.0243 -1.7042 -0.8342
C 0.5080 -0.1119 0.4065
H 0.9964 2.6332 2.2203
O 2.3753 -0.7000 1.8102
C -1.9737 -0.8858 -2.2368
O -0.6162 1.9956 0.4573
H 1.8425 1.0892 2.2110
C -1.3607 -0.1393 -1.3058
H -1.6733 0.8680 -1.0841
C 1.5735 -0.9792 0.9403

Structure: C=C/C=C(/C=O)C(N)=O

19
C8H10O
C -0.5818 -2.3377 -0.1125
C 0.1281 1.6858 0.9465
C 0.6460 1.1044 -0.2752
H -1.8596 -0.7095 -0.8346
H 1.4621 1.6422 -0.7510
C 0.6352 2.8091 1.4726
H -0.0687 -1.1151 1.6615
H -0.7056 1.1917 1.4254
H -1.3196 -3.0706 -0.3971
H 0.2320 3.2395 2.3769
C -0.8901 -1.4089 1.0253
H 0.4436 -2.6506 -0.2374
H 1.6475 0.3252 -2.4793
H -1.8418 -1.5082 1.5248
C -0.8902 -0.8940 -0.3901
C 0.8215 -0.3466 -2.1799
O 0.4792 -1.2632 -2.8934
C 0.1971 -0.0137 -0.8848
H 1.4652 3.3200 1.0025

Structure: C=C/C=C(/C=O)C1CC1

19
C8H10O
H 0.9356 1.3029 2.3846
O -0.5972 -2.1166 1.3369
H 0.0202 -2.2192 -2.6568
H -0.3152 0.0977 -1.9706
C -1.6685 -1.5267 -1.3875
H 0.5508 1.6949 -0.6717
C -0.4631 -0.6353 -1.1888
H -2.1770 -1.8788 -0.5058
H 1.8061 3.5554 2.2468
C -0.0285 -0.1399 0.1357
H 0.1972 -0.5411 2.2770
C 0.9652 1.7993 1.4253
H -2.2947 -1.3012 -2.2370
C -0.2969 -2.0699 -1.6361
C 0.4842 1.1116 0.2423
C -0.1495 -0.9874 1.3341
H 1.4977 3.5815 0.4238
H 0.0834 -2.7747 -0.9158
C 1.4500 3.0474 1.3636

Structure: C=C/C=C(\C=O)C1CC1